Bond lengths and angles, computed (gas phase, atoms numbered as in the SMILES, hydrogens last)

**C[S@](=O)CC[C@H](Br)CO**

bond: length (Å)
C1-S2: 1.791
S2=O3: 1.494
S2-C4: 1.806
C4-C5: 1.538
C5-C6: 1.523
C6-Br7: 1.958
C6-C8: 1.524
C8-O9: 1.410

angle: value (degrees)
C1-S2-O3: 106.3
C1-S2-C4: 96.7
O3-S2-C4: 107.1
S2-C4-C5: 110.6
C4-C5-C6: 113.1
C5-C6-Br7: 107.9
C5-C6-C8: 115.9
Br7-C6-C8: 106.7
C6-C8-O9: 111.4

**C[S@](=O)CC[C@@H](Br)CO**

bond: length (Å)
C1-S2: 1.790
S2=O3: 1.492
S2-C4: 1.803
C4-C5: 1.533
C5-C6: 1.519
C6-Br7: 1.961
C6-C8: 1.523
C8-O9: 1.406

angle: value (degrees)
C1-S2-O3: 105.8
C1-S2-C4: 96.9
O3-S2-C4: 106.7
S2-C4-C5: 110.3
C4-C5-C6: 114.5
C5-C6-Br7: 110.0
C5-C6-C8: 115.2
Br7-C6-C8: 107.8
C6-C8-O9: 110.1